Vibrations, computed (isolated molecules, harmonic):

CN(C)[C@@H]1CC[C@@H](/C=C\[C@@H]2CCCS2)[C@@H]2CCC[C@@]21C, C18H31NS:

Vibrational wavenumbers, cm⁻¹: 22, 28, 37, 61, 75, 100, 111, 117, 136, 180, 205, 227, 234, 245, 256, 266, 276, 298, 313, 333, 343, 349, 389, 401, 424, 442, 466, 476, 523, 525, 540, 574, 602, 674, 700, 701, 722, 742, 786, 812, 847, 859, 865, 890, 893, 904, 912, 924, 943, 965, 983, 984, 998, 1011, 1029, 1031, 1043, 1050, 1053, 1067, 1068, 1081, 1090, 1110, 1120, 1124, 1129, 1142, 1174, 1179, 1183, 1190, 1197, 1219, 1233, 1236, 1249, 1259, 1264, 1276, 1286, 1296, 1298, 1299, 1307, 1314, 1315, 1328, 1336, 1352, 1354, 1357, 1370, 1377, 1388, 1394, 1400, 1416, 1442, 1443, 1474, 1485, 1488, 1490, 1491, 1494, 1496, 1501, 1505, 1507, 1507, 1512, 1519, 1523, 1526, 1702, 2938, 2955, 2996, 3007, 3012, 3028, 3032, 3033, 3034, 3045, 3046, 3056, 3064, 3067, 3067, 3069, 3076, 3076, 3078, 3085, 3092, 3100, 3101, 3103, 3114, 3116, 3121, 3125, 3128, 3150, 3150
Zero-point energy: 1219 kJ/mol
Entropy at 298.15 K (vibrations below 60 cm^-1 counted as 60): 613.5 J/(mol K)
Rotational constants (GHz): 0.655, 0.152, 0.143

O=C[C@@H](O)CC(F)(F)F, C4H5F3O2:

Vibrational wavenumbers, cm⁻¹: 29, 80, 142, 162, 281, 328, 345, 372, 436, 478, 543, 562, 669, 751, 835, 865, 889, 1019, 1084, 1126, 1161, 1212, 1268, 1285, 1322, 1352, 1396, 1422, 1456, 1485, 1770, 3010, 3030, 3085, 3143, 3712
Zero-point energy: 252 kJ/mol
Entropy at 298.15 K (vibrations below 60 cm^-1 counted as 60): 388.8 J/(mol K)
Rotational constants (GHz): 3.041, 0.961, 0.857